Conformers of SCCCCCl (computed, gas phase, atoms numbered as in the SMILES, hydrogens last, machine-learned potential, ±0.1 kcal/mol):

conformer: shape | energy above the lowest (kcal/mol)
1: H7-S1-C2-C3 60°; S1-C2-C3-C4 57°; C2-C3-C4-C5 54°; C3-C4-C5-Cl6 58° | 0.00
2: H7-S1-C2-C3 -66°; S1-C2-C3-C4 -65°; C2-C3-C4-C5 178°; C3-C4-C5-Cl6 65° | 0.19
3: H7-S1-C2-C3 74°; S1-C2-C3-C4 -63°; C2-C3-C4-C5 -55°; C3-C4-C5-Cl6 -59° | 0.43
4: H7-S1-C2-C3 62°; S1-C2-C3-C4 178°; C2-C3-C4-C5 -179°; C3-C4-C5-Cl6 -65° | 0.44
5: H7-S1-C2-C3 -63°; S1-C2-C3-C4 -63°; C2-C3-C4-C5 -176°; C3-C4-C5-Cl6 -64° | 0.51